Computed bond dissociation enthalpy by substituent (isolated molecules, 298.15 K, ±1.9 kJ/mol)

substituent: molecule; product; bond dissociation enthalpy (kJ/mol)
- fluoro: O=C(O)CCCCCF; [CH2]CC(=O)O + [CH2]CCF; 370.3
- methyl: CCCCCCC(=O)O; [CH2]CCC + [CH2]CC(=O)O; 370.8
- ethyl: CCCCCCCC(=O)O; [CH2]CCCC + [CH2]CC(=O)O; 370.9
- aminomethyl: NCCCCCCC(=O)O; [CH2]CCCN + [CH2]CC(=O)O; 371.4
- formyl: O=CCCCCCC(=O)O; [CH2]CCC=O + [CH2]CC(=O)O; 371.8
- mercapto: O=C(O)CCCCCS; [CH2]CC(=O)O + [CH2]CCS; 372.2
- carboxy: O=C(O)CCCCCC(=O)O; [CH2]CC(=O)O + [CH2]CCC(=O)O; 372.6
- cyclopropyl: O=C(O)CCCCCC1CC1; [CH2]CC(=O)O + [CH2]CCC1CC1; 372.7
- H: CCCCCC(=O)O; [CH2]CC + [CH2]CC(=O)O; 373.0
- amino: NCCCCCC(=O)O; [CH2]CCN + [CH2]CC(=O)O; 373.2
- methoxy: COCCCCCC(=O)O; [CH2]CCOC + [CH2]CC(=O)O; 373.2
- isopropyl: CC(C)CCCCCC(=O)O; [CH2]CCC(C)C + [CH2]CC(=O)O; 373.8
- methylthio: CSCCCCCC(=O)O; [CH2]CCSC + [CH2]CC(=O)O; 373.8
- hydroxymethyl: O=C(O)CCCCCCO; [CH2]CC(=O)O + [CH2]CCCO; 373.9
- ethynyl: C#CCCCCCC(=O)O; C#CCC[CH2] + [CH2]CC(=O)O; 374.0
- vinyl: C=CCCCCCC(=O)O; [CH2]CCC=C + [CH2]CC(=O)O; 374.1
- benzyl: O=C(O)CCCCCCc1ccccc1; [CH2]CC(=O)O + [CH2]CCCc1ccccc1; 374.2
- tert-butyl: CC(C)(C)CCCCCC(=O)O; [CH2]CCC(C)(C)C + [CH2]CC(=O)O; 374.2
- hydroxy: O=C(O)CCCCCO; [CH2]CC(=O)O + [CH2]CCO; 374.6
- chloro: O=C(O)CCCCCCl; [CH2]CC(=O)O + [CH2]CCCl; 374.8
- trifluoromethyl: O=C(O)CCCCCC(F)(F)F; [CH2]CC(=O)O + [CH2]CCC(F)(F)F; 375.3
- methoxycarbonyl: COC(=O)CCCCCC(=O)O; [CH2]CCC(=O)OC + [CH2]CC(=O)O; 375.3
- dimethylamino: CN(C)CCCCCC(=O)O; [CH2]CCN(C)C + [CH2]CC(=O)O; 375.3
- phenyl: O=C(O)CCCCCc1ccccc1; [CH2]CC(=O)O + [CH2]CCc1ccccc1; 375.5
- bromo: O=C(O)CCCCCBr; [CH2]CC(=O)O + [CH2]CCBr; 375.8
- carbamoyl: NC(=O)CCCCCC(=O)O; [CH2]CCC(N)=O + [CH2]CC(=O)O; 375.9
- methylsulfonyl: CS(=O)(=O)CCCCCC(=O)O; [CH2]CCS(C)(=O)=O + [CH2]CC(=O)O; 376.1
- acetoxy: CC(=O)OCCCCCC(=O)O; [CH2]CCOC(C)=O + [CH2]CC(=O)O; 376.5
- acetyl: CC(=O)CCCCCC(=O)O; [CH2]CCC(C)=O + [CH2]CC(=O)O; 376.7
- cyano: N#CCCCCCC(=O)O; [CH2]CCC#N + [CH2]CC(=O)O; 376.8
- nitro: O=C(O)CCCCC[N+](=O)[O-]; [CH2]CC(=O)O + [CH2]CC[N+](=O)[O-]; 377.4
- acetamido: CC(=O)NCCCCCC(=O)O; [CH2]CCNC(C)=O + [CH2]CC(=O)O; 384.4